Distorted molecules: computed positions (Å), relaxed positions (Å), forces (eV/Å, ±0.009) and work on the way back, half of force times distance (eV); atoms in the order of the SMILES, hydrogens last

# C/N=C(/C[C@@H]1CO1)[C@@H]1CO1

atom	x (Å)	y (Å)	z (Å)	x0 (Å)	y0 (Å)	z0 (Å)	Fx (eV/Å)	Fy (eV/Å)	Fz (eV/Å)	work (eV)
C1	-2.18	-0.39	-1.85	-2.16	-0.39	-1.86	-0.31	0.95	-0.60	0.00
N2	-1.87	-0.03	-0.47	-1.85	-0.04	-0.48	0.13	-0.14	-0.13	0.00
C3	-0.67	-0.20	-0.08	-0.66	-0.21	-0.06	-0.07	0.15	0.97	0.01
C4	-0.34	0.16	1.38	-0.33	0.17	1.36	0.84	-0.30	-1.55	0.02
C5	0.18	1.55	1.43	0.22	1.57	1.42	1.41	1.01	-0.12	0.04
C6	1.64	1.84	1.39	1.65	1.84	1.41	0.30	0.21	0.17	0.00
O7	0.89	1.94	2.61	0.89	1.93	2.62	-0.17	-0.15	0.05	0.00
C8	0.45	-0.73	-0.92	0.44	-0.75	-0.92	-0.03	0.22	-0.06	0.00
C9	1.08	-2.02	-0.58	1.08	-2.03	-0.59	0.79	0.24	-1.77	0.01
O10	1.75	-0.77	-0.34	1.75	-0.80	-0.34	-0.12	-0.32	0.13	0.00
H11	-1.80	0.40	-2.54	-1.78	0.37	-2.54	-0.20	-0.58	0.42	0.01
H12	-3.27	-0.43	-1.99	-3.24	-0.43	-1.97	0.49	-0.07	0.21	0.01
H13	-1.75	-1.35	-2.13	-1.76	-1.36	-2.15	0.04	-0.24	-0.12	0.00
H14	0.44	-0.50	1.75	0.41	-0.51	1.78	-0.10	-0.07	0.17	0.00
H15	-1.22	0.09	1.95	-1.24	0.11	1.94	-1.03	-0.28	0.68	0.00
H16	-0.46	2.33	1.05	-0.45	2.34	1.04	-0.24	-0.06	-0.02	0.00
H17	2.05	2.81	1.05	2.02	2.79	1.04	-0.54	-0.79	0.06	0.02
H18	2.35	1.00	1.39	2.34	1.01	1.36	-0.46	0.36	-0.12	0.01
H19	0.47	-0.39	-1.96	0.44	-0.44	-1.95	-0.12	-0.25	0.16	0.01
H20	0.78	-2.55	0.28	0.75	-2.57	0.29	-0.31	-0.34	0.77	0.01
H21	1.51	-2.62	-1.40	1.50	-2.63	-1.39	-0.31	0.43	0.72	0.00

Sum of the work: 0.15 eV. Energy above the relaxed shape: 0.16 eV

# C=CO[C@@H](O)/C=C/F

atom	x (Å)	y (Å)	z (Å)	x0 (Å)	y0 (Å)	z0 (Å)	Fx (eV/Å)	Fy (eV/Å)	Fz (eV/Å)	work (eV)
C1	0.97	-0.39	-2.33	0.97	-0.39	-2.33	-2.23	-5.33	-4.81	0.00
C2	1.07	0.30	-1.32	1.22	0.46	-1.33	7.26	9.84	2.95	1.32
O3	0.64	0.49	-0.10	0.64	0.49	-0.10	-1.86	-1.47	1.00	0.00
C4	-0.47	-0.36	0.11	-0.47	-0.36	0.11	-0.74	-0.16	1.11	0.00
O5	-0.10	-1.71	0.17	-0.10	-1.71	0.17	0.03	0.07	-0.03	0.00
C6	-1.16	0.07	1.36	-1.16	0.07	1.36	-0.12	-0.10	-0.01	0.00
C7	-0.77	1.11	2.08	-0.77	1.11	2.08	-0.01	0.02	0.03	0.00
F8	-1.41	1.44	3.21	-1.41	1.44	3.21	0.02	-0.01	-0.04	0.00
H9	1.51	-0.25	-3.26	1.51	-0.25	-3.26	0.04	0.22	0.31	0.00
H10	0.29	-1.22	-2.25	0.29	-1.22	-2.25	-0.13	-0.49	-0.61	0.00
H11	1.94	1.25	-1.42	1.94	1.25	-1.42	-2.26	-2.61	0.06	0.00
H12	-1.13	-0.30	-0.76	-1.13	-0.30	-0.76	0.01	0.01	0.00	0.00
H13	0.40	-1.84	0.99	0.40	-1.84	0.99	0.00	-0.02	0.01	0.00
H14	-2.00	-0.52	1.68	-2.00	-0.52	1.68	-0.01	0.01	0.02	0.00
H15	0.06	1.77	1.85	0.06	1.77	1.85	0.01	0.02	0.00	0.00

Sum of the work: 1.32 eV. Energy above the relaxed shape: 1.41 eV

# O=C(CCCl)O/N=C/C(F)(F)F

atom	x (Å)	y (Å)	z (Å)	x0 (Å)	y0 (Å)	z0 (Å)	Fx (eV/Å)	Fy (eV/Å)	Fz (eV/Å)	work (eV)
O1	-2.70	0.74	-0.03	-2.69	0.75	-0.04	1.75	-0.48	0.06	0.01
C2	-1.51	0.46	0.06	-1.53	0.47	0.04	-2.62	1.26	0.56	0.03
C3	-0.62	0.93	1.11	-0.59	0.93	1.12	0.89	-1.98	2.68	0.03
C4	-1.32	1.81	2.13	-1.34	1.81	2.10	1.58	1.20	-0.89	0.00
Cl5	-0.18	2.31	3.44	-0.23	2.34	3.39	-0.48	-0.27	-0.55	0.02
O6	-1.00	-0.31	-0.89	-1.02	-0.35	-0.95	-0.19	-1.79	-2.18	0.10
N7	0.31	-0.67	-0.74	0.34	-0.63	-0.79	1.88	1.12	1.59	0.01
C8	0.79	-1.40	-1.66	0.73	-1.39	-1.73	-4.04	-0.66	-2.51	0.21
C9	2.17	-1.81	-1.77	2.17	-1.81	-1.76	2.91	-0.04	1.92	0.01
F10	2.85	-1.33	-0.70	2.87	-1.31	-0.75	0.09	0.55	-1.00	0.03
F11	2.35	-3.12	-1.66	2.25	-3.14	-1.70	-0.62	-0.62	-0.70	0.05
F12	2.76	-1.42	-2.92	2.74	-1.41	-2.90	-0.68	0.02	0.94	0.02
H13	-0.12	0.00	1.64	-0.16	0.06	1.62	-1.08	1.83	-0.93	0.09
H14	0.20	1.46	0.75	0.25	1.46	0.67	1.56	0.77	-1.05	0.08
H15	-2.08	1.26	2.52	-2.15	1.28	2.57	-2.10	-1.30	1.63	0.10
H16	-1.75	2.70	1.69	-1.73	2.70	1.62	0.28	0.01	-0.03	0.00
H17	0.07	-1.79	-2.43	0.08	-1.75	-2.52	0.89	0.40	0.47	-0.01

Sum of the work: 0.77 eV. Energy above the relaxed shape: 0.81 eV

# COC(=O)COCOCC=O

atom	x (Å)	y (Å)	z (Å)	x0 (Å)	y0 (Å)	z0 (Å)	Fx (eV/Å)	Fy (eV/Å)	Fz (eV/Å)	work (eV)
C1	2.06	0.27	-3.53	2.06	0.25	-3.55	-0.41	-1.42	-1.15	0.03
O2	1.86	0.57	-2.15	1.86	0.58	-2.17	0.53	-0.01	-0.62	0.01
C3	0.59	0.55	-1.81	0.58	0.56	-1.78	-0.13	0.53	2.43	0.04
O4	-0.35	0.29	-2.49	-0.35	0.29	-2.50	-0.71	-0.32	-1.14	0.01
C5	0.49	0.92	-0.32	0.49	0.91	-0.31	0.24	-0.23	-0.22	0.00
O6	-0.83	1.04	0.13	-0.84	1.04	0.14	-0.10	-0.42	0.09	0.00
C7	-1.47	-0.21	0.32	-1.49	-0.18	0.32	-1.50	1.32	0.23	0.03
O8	-0.95	-0.94	1.36	-0.96	-0.92	1.38	0.45	0.31	0.74	0.01
C9	-1.11	-0.31	2.64	-1.16	-0.31	2.63	-3.14	-0.74	-0.47	0.08
C10	-0.71	-1.30	3.67	-0.71	-1.28	3.70	0.39	1.78	3.88	0.08
O11	-0.67	-1.00	4.89	-0.68	-0.99	4.87	-0.14	-0.98	-3.32	0.03
H12	3.14	0.31	-3.70	3.13	0.31	-3.71	-0.17	-0.01	0.07	0.00
H13	1.53	0.97	-4.18	1.53	0.95	-4.19	0.24	-0.26	0.35	0.00
H14	1.67	-0.79	-3.76	1.71	-0.76	-3.74	0.64	1.56	0.36	0.04
H15	0.98	1.87	-0.16	0.98	1.87	-0.15	0.04	0.24	-0.03	0.00
H16	1.04	0.18	0.26	1.03	0.16	0.26	0.01	-0.07	-0.08	0.00
H17	-2.54	0.08	0.48	-2.54	0.07	0.50	0.82	-0.32	0.09	0.00
H18	-1.41	-0.82	-0.55	-1.40	-0.81	-0.57	0.28	-0.45	-0.69	0.01
H19	-0.63	0.63	2.74	-0.59	0.62	2.73	0.79	0.78	-0.04	0.01
H20	-2.25	-0.10	2.81	-2.22	-0.08	2.80	1.75	-0.29	-0.30	0.02
H21	-0.44	-2.27	3.30	-0.42	-2.28	3.33	0.16	-0.98	-0.17	0.00

Sum of the work: 0.40 eV. Energy above the relaxed shape: 0.42 eV

# N[C@@H](F)CCC(=O)O

atom	x (Å)	y (Å)	z (Å)	x0 (Å)	y0 (Å)	z0 (Å)	Fx (eV/Å)	Fy (eV/Å)	Fz (eV/Å)	work (eV)
N1	-0.37	-1.53	0.68	-0.37	-1.53	0.68	0.47	-0.47	-1.03	0.00
C2	-0.70	-1.25	-0.69	-0.76	-1.21	-0.64	-3.63	3.23	4.29	0.28
F3	-2.06	-1.66	-0.94	-2.06	-1.66	-0.94	0.71	-0.19	-0.35	0.00
C4	-0.74	0.28	-0.90	-0.74	0.28	-0.90	0.46	-0.77	-0.47	0.00
C5	0.61	0.90	-0.61	0.61	0.90	-0.61	0.04	0.06	-0.03	0.00
C6	0.83	1.16	0.86	0.83	1.16	0.86	-0.03	-0.01	0.00	0.00
O7	-0.03	1.33	1.68	-0.03	1.33	1.68	0.02	0.00	-0.01	0.00
O8	2.14	1.24	1.16	2.14	1.24	1.16	0.00	0.00	-0.01	0.00
H9	-0.40	-2.52	0.85	-0.40	-2.52	0.85	0.02	-0.02	0.13	0.00
H10	-0.92	-1.04	1.37	-0.92	-1.04	1.37	-0.10	0.09	-0.36	0.00
H11	-0.11	-1.74	-1.34	-0.11	-1.74	-1.34	2.01	-1.80	-2.21	0.00
H12	-1.02	0.44	-1.94	-1.02	0.44	-1.94	0.00	0.14	-0.04	0.00
H13	-1.51	0.75	-0.27	-1.51	0.75	-0.27	0.01	-0.32	0.06	0.00
H14	0.70	1.87	-1.10	0.70	1.87	-1.10	0.02	0.03	0.01	0.00
H15	1.43	0.29	-0.98	1.43	0.29	-0.98	0.00	0.02	0.01	0.00
H16	2.19	1.44	2.10	2.19	1.44	2.10	0.00	0.01	0.02	0.00

Sum of the work: 0.28 eV. Energy above the relaxed shape: 0.27 eV

# C/N=C(\O)CCOC

atom	x (Å)	y (Å)	z (Å)	x0 (Å)	y0 (Å)	z0 (Å)	Fx (eV/Å)	Fy (eV/Å)	Fz (eV/Å)	work (eV)
C1	-1.89	-2.33	-1.40	-1.92	-2.36	-1.41	-1.00	-1.28	-1.06	0.04
N2	-1.09	-1.19	-1.73	-1.08	-1.22	-1.75	-0.81	-0.65	-1.38	0.02
C3	-0.30	-0.84	-0.84	-0.28	-0.82	-0.86	1.30	1.97	0.20	0.03
O4	-0.26	-1.42	0.36	-0.20	-1.41	0.36	1.57	0.89	1.64	0.05
C5	0.64	0.34	-1.10	0.65	0.34	-1.10	-0.09	-0.12	0.19	0.00
C6	0.60	1.39	-0.01	0.62	1.38	-0.01	1.16	0.09	0.32	0.01
O7	1.15	0.82	1.20	1.15	0.80	1.18	-0.28	-0.34	-0.53	0.01
C8	1.06	1.68	2.31	1.07	1.69	2.28	-0.52	2.26	-2.33	0.04
H9	-1.29	-3.25	-1.24	-1.31	-3.25	-1.23	-0.21	0.57	0.01	0.00
H10	-2.58	-2.55	-2.24	-2.60	-2.55	-2.23	0.52	0.19	0.66	0.00
H11	-2.49	-2.16	-0.51	-2.50	-2.17	-0.51	-0.07	0.01	0.25	0.00
H12	0.37	-0.85	0.91	0.37	-0.86	0.92	-1.07	-1.03	-0.66	0.00
H13	1.67	-0.03	-1.19	1.67	-0.04	-1.19	-0.22	0.11	-0.02	0.00
H14	0.35	0.82	-2.04	0.37	0.78	-2.05	0.07	-0.40	0.24	0.01
H15	1.23	2.27	-0.27	1.22	2.25	-0.29	-0.33	-0.37	0.00	0.01
H16	-0.41	1.74	0.17	-0.41	1.72	0.18	-0.42	0.07	0.18	0.00
H17	1.49	1.21	3.12	1.50	1.18	3.14	0.79	-1.02	1.72	0.04
H18	0.02	1.96	2.48	0.03	1.95	2.50	-0.02	-0.11	0.26	0.00
H19	1.62	2.64	2.08	1.63	2.60	2.08	-0.37	-0.84	0.32	0.01

Sum of the work: 0.27 eV. Energy above the relaxed shape: 0.27 eV